Bond lengths and angles (calculated, isolated molecules, atoms numbered as in the SMILES, hydrogens last)

NCc1ccc2cc(C(=O)O)oc2c1

bond	length (Å)
N1-C2	1.458
C2-C3	1.510
C3:C4	1.410
C4:C5	1.382
C5:C6	1.400
C6:C7	1.433
C7:C8	1.357
C8-C9	1.465
C9=O10	1.205
C9-O11	1.343
C8:O12	1.368
O12:C13	1.361
C13:C14	1.387
C14:C3	1.388
C13:C6	1.398
N1-H15	1.010
N1-H16	1.012
C2-H17	1.096
C2-H18	1.092
C4-H19	1.082
C5-H20	1.081
C7-H21	1.075
O11-H22	0.965
C14-H23	1.079

angle	value (degrees)
N1-C2-C3	111.8
C2-C3-C4	118.9
C2-C3-C14	120.7
C4-C3-C14	120.4
C3-C4-C5	122.1
C4-C5-C6	118.1
C5-C6-C7	135.7
C5-C6-C13	118.7
C7-C6-C13	105.5
C6-C7-C8	105.7
C7-C8-C9	128.5
C7-C8-O12	112.5
C9-C8-O12	119.0
C8-C9-O10	123.3

Oc1nncc2c1[C@H](O)CC2

bond	length (Å)
O1-C2	1.350
C2:N3	1.319
N3:N4	1.338
N4:C5	1.327
C5:C6	1.398
C6:C7	1.370
C7-C8	1.503
C8-O9	1.414
C8-C10	1.536
C10-C11	1.543
C7:C2	1.392
C11-C6	1.505
O1-H12	0.966
C5-H13	1.081
C8-H14	1.096
O9-H15	0.962
C10-H16	1.087
C10-H17	1.090
C11-H18	1.092
C11-H19	1.088

angle	value (degrees)
O1-C2-N3	117.5
O1-C2-C7	119.2
N3-C2-C7	123.3
C2-N3-N4	119.9
N3-N4-C5	119.7
N4-C5-C6	122.4
C5-C6-C7	117.9
C5-C6-C11	131.7
C7-C6-C11	110.4
C6-C7-C8	112.3
C6-C7-C2	116.9
C8-C7-C2	130.8
C7-C8-O9	114.1
C7-C8-C10	102.0

CC(=O)CC(=C=O)B(O)O

bond	length (Å)
C1-C2	1.499
C2=O3	1.216
C2-C4	1.517
C4-C5	1.521
C5=C6	1.320
C6=O7	1.158
C5-B8	1.555
B8-O9	1.365
B8-O10	1.356
C1-H11	1.091
C1-H12	1.085
C1-H13	1.090
C4-H14	1.090
C4-H15	1.089
O9-H16	0.959
O10-H17	0.968

angle	value (degrees)
C1-C2-O3	122.2
C1-C2-C4	117.6
O3-C2-C4	120.2
C2-C4-C5	109.0
C4-C5-C6	119.3
C4-C5-B8	123.7
C6-C5-B8	117.0
C5-C6-O7	179.4
C5-B8-O9	117.6
C5-B8-O10	122.5
O9-B8-O10	119.9

CCN1CNC[C@]1(F)NS(=O)(=O)[C@@H]1CCCCCNC1

bond	length (Å)
C1-C2	1.518
C2-N3	1.455
N3-C4	1.476
C4-N5	1.458
N5-C6	1.460
C6-C7	1.527
C7-F8	1.416
C7-N9	1.441
N9-S10	1.655
S10=O11	1.430
S10=O12	1.432
S10-C13	1.782
C13-C14	1.529
C14-C15	1.537
C15-C16	1.538
C16-C17	1.531
C17-C18	1.527
C18-N19	1.449
N19-C20	1.448
C7-N3	1.410
C20-C13	1.531
C1-H21	1.089
C1-H22	1.089
C1-H23	1.090
C2-H24	1.097
C2-H25	1.089
C4-H26	1.090
C4-H27	1.092
N5-H28	1.012
C6-H29	1.090
C6-H30	1.083
N9-H31	1.010
C13-H32	1.092
C14-H33	1.089
C14-H34	1.090
C15-H35	1.091
C15-H36	1.095
C16-H37	1.092
C16-H38	1.093
C17-H39	1.093
C17-H40	1.092
C18-H41	1.100
C18-H42	1.091
N19-H43	1.007
C20-H44	1.093
C20-H45	1.090

angle	value (degrees)
C1-C2-N3	111.1
C2-N3-C4	116.7
C2-N3-C7	117.7
C4-N3-C7	108.3
N3-C4-N5	106.8
C4-N5-C6	104.4
N5-C6-C7	103.2
C6-C7-F8	107.1
C6-C7-N9	120.0
C6-C7-N3	103.1
F8-C7-N9	105.0
F8-C7-N3	112.2
N9-C7-N3	109.5
C7-N9-S10	122.2

FC(F)(F)CCCl

bond	length (Å)
F1-C2	1.340
C2-F3	1.335
C2-F4	1.340
C2-C5	1.505
C5-C6	1.516
C6-Cl7	1.780
C5-H8	1.088
C5-H9	1.088
C6-H10	1.085
C6-H11	1.085

angle	value (degrees)
F1-C2-F3	107.4
F1-C2-F4	107.0
F1-C2-C5	111.7
F3-C2-F4	107.4
F3-C2-C5	111.3
F4-C2-C5	111.8
C2-C5-C6	111.5
C5-C6-Cl7	109.8

CC(=O)NC1=CCC[C@H]1N

bond	length (Å)
C1-C2	1.510
C2=O3	1.215
C2-N4	1.368
N4-C5	1.390
C5=C6	1.338
C6-C7	1.507
C7-C8	1.538
C8-C9	1.535
C9-N10	1.460
C9-C5	1.510
C1-H11	1.088
C1-H12	1.090
C1-H13	1.085
N4-H14	1.008
C6-H15	1.076
C7-H16	1.093
C7-H17	1.090
C8-H18	1.089
C8-H19	1.092
C9-H20	1.095
N10-H21	1.013
N10-H22	1.010

angle	value (degrees)
C1-C2-O3	122.7
C1-C2-N4	114.5
O3-C2-N4	122.8
C2-N4-C5	126.1
N4-C5-C6	131.3
N4-C5-C9	116.1
C6-C5-C9	112.5
C5-C6-C7	110.2
C6-C7-C8	103.2
C7-C8-C9	105.0
C8-C9-N10	118.1
C8-C9-C5	101.9
N10-C9-C5	111.3